# Computed tautomers (isolated molecules, 298.15 K, ±0.02 eV)

tautomer A: tautomer B; ΔH (A to B) (eV); ΔG (A to B) (eV); B at equilibrium (%)
- OC(=Nc1cnccn1)C1N=CN=N1: O=C(Nc1cnccn1)c1ncn[nH]1; -1.847; -1.855; >99
- O=C(N=c1cncc[nH]1)C1N=CN=N1: O=C(Nc1cnccn1)c1ncn[nH]1; -1.906; -1.909; >99
- O=C(Nc1cnccn1)c1nnc[nH]1: O=C(Nc1cnccn1)c1ncn[nH]1; -0.207; -0.204; >99
- O=C(N=c1cncc[nH]1)c1ncn[nH]1: O=C(Nc1cnccn1)c1ncn[nH]1; -0.510; -0.529; >99
- C=C(O)C=CP(C)(C)=O: CC(=O)C=CP(C)(C)=O; -0.262; -0.332; >99
- C=C(O)c1ccncc1SC: CSc1cnccc1C(C)=O; -0.330; -0.387; >99
- O=C(O)C=CCC1=CC(=O)CC=C1: O=C(O)CC=Cc1cccc(O)c1; -0.773; -0.757; >99
- O=C(O)C=CC=C1C=CCC(O)=C1: O=C(O)CC=Cc1cccc(O)c1; -0.766; -0.773; >99
- O=C1C=C(C=CC=C(O)O)C=CC1: O=C(O)CC=Cc1cccc(O)c1; -1.496; -1.464; >99
- O=C(O)C=CC=C1CC=CC(=O)C1: O=C(O)CC=Cc1cccc(O)c1; -0.769; -0.767; >99